## Computed reaction energies (gas phase, 298.15 K, ±0.6 kcal/mol)

reaction: type | heat of reaction (kcal/mol) | ΔG (kcal/mol) | log10 K
- CC1CN1C(=O)O + methanol (CO) -> COC(=O)N1CC1C + water (O): reverse of the hydrolysis of the C(=O)-O bond | -4.7 | -3.5 | 2.6
- CC1CN1C(=O)OCCl + hydrogen chloride (Cl) -> COC(=O)N1CC1C + chlorine (ClCl): reverse of the chlorination of a saturated carbon | 29.0 | 28.3 | -20.8
- COC(=O)N1CC1(C)Cl + hydrogen chloride (Cl) -> COC(=O)N1CC1C + chlorine (ClCl): reverse of the chlorination of a saturated carbon | 29.6 | 28.7 | -21.0
- C=C(C)C1CN1C(=O)OC + water (O) -> COC(=O)N1CC1C(C)CO: reverse of the loss of water | -9.7 | 2.3 | -1.7
- CC(CO)C1CN1C(=O)O + methanol (CO) -> COC(=O)N1CC1C(C)CO + water (O): reverse of the hydrolysis of the C(=O)-O bond | -6.8 | -4.6 | 3.4
- COC(=O)N1CC1C(CO)CCl + hydrogen chloride (Cl) -> COC(=O)N1CC1C(C)CO + chlorine (ClCl): reverse of the chlorination of a saturated carbon | 26.5 | 26.6 | -19.5
- CC(CO)C1CN1C(=O)OCCl + hydrogen chloride (Cl) -> COC(=O)N1CC1C(C)CO + chlorine (ClCl): reverse of the chlorination of a saturated carbon | 27.1 | 26.4 | -19.4